**Bond dissociation enthalpy by substituent, calculated (isolated molecules, 298.15 K, ±0.5 kcal/mol)**

{"substituent": "methyl", "molecule": "CCNC(=O)NCN", "product": "CCNC([NH])=O + [CH2]N", "bond_dissociation_enthalpy_kcal_per_mol": 86.8}
{"substituent": "ethyl", "molecule": "CCCNC(=O)NCN", "product": "CCCNC([NH])=O + [CH2]N", "bond_dissociation_enthalpy_kcal_per_mol": 86.8}
{"substituent": "chloro", "molecule": "NCNC(=O)NCCl", "product": "[CH2]N + [NH]C(=O)NCCl", "bond_dissociation_enthalpy_kcal_per_mol": 88.6}
{"substituent": "hydroxy", "molecule": "NCNC(=O)NCO", "product": "[CH2]N + [NH]C(=O)NCO", "bond_dissociation_enthalpy_kcal_per_mol": 88.6}
{"substituent": "methylsulfonyl", "molecule": "CS(=O)(=O)CNC(=O)NCN", "product": "CS(=O)(=O)CNC([NH])=O + [CH2]N", "bond_dissociation_enthalpy_kcal_per_mol": 89.5}